## Reaction enthalpies from bond strengths (calculated, gas phase, 298.15 K, bond dissociation enthalpies in kJ/mol, from a machine-learned potential, ±2 kJ/mol)

CCCNC(=O)NCO + O → OO + CCCNC(=O)NC
Broken: O-C in CCCNC(=O)NCO 393.1, O-H in O 496.4
Formed: O-O in OO 209.5, C-H in CCCNC(=O)NC 391.5
ΔH = 889.5 - 601.0 = 288.5 kJ/mol

Fc1csc(Cl)n1 + Cl → Clc1csc(Cl)n1 + F
Broken: C-F in Fc1csc(Cl)n1 530.6, Cl-H in Cl 431.1
Formed: C-Cl in Clc1csc(Cl)n1 404.1, F-H in F 570.3
ΔH = 961.7 - 974.4 = -12.7 kJ/mol